# Conformers (calculated, gas phase, atoms numbered as in the SMILES, hydrogens last, from a machine-learned potential, ±0.004 eV)

## C/C(=C/[C@H]1CCNCN1)c1cnc([C@@H](N)/C=N/O)cn1

conformer,shape,energy above the lowest (eV)
1,C2-C3-C4-C5 137°; C1-C2-C10-C11 -138°; N12-C13-C14-N15 -177°; C13-C14-N15-H36 -167°; C13-C14-C16-N17 -129°; C3 on C4 equatorial,0.000
2,C2-C3-C4-C5 137°; C1-C2-C10-C11 -140°; N12-C13-C14-N15 -41°; C13-C14-N15-H36 45°; C13-C14-C16-N17 107°; C3 on C4 equatorial,0.016
3,C2-C3-C4-C5 139°; C1-C2-C10-C11 -139°; N12-C13-C14-N15 -34°; C13-C14-N15-H36 45°; C13-C14-C16-N17 7°; C3 on C4 equatorial,0.017
4,C2-C3-C4-C5 -158°; C1-C2-C10-C11 124°; N12-C13-C14-N15 -53°; C13-C14-N15-H36 166°; C13-C14-C16-N17 -127°; C3 on C4 axial,0.174
5,C2-C3-C4-C5 -107°; C1-C2-C10-C11 -119°; N12-C13-C14-N15 -54°; C13-C14-N15-H36 171°; C13-C14-C16-N17 123°; C3 on C4 equatorial,0.192

## C/C(=C/[C@H]1CCNCN1)c1cnc([C@@H](N)/C=N\O)cn1

conformer,shape,energy above the lowest (eV)
1,C2-C3-C4-C5 139°; C1-C2-C10-C11 -139°; N12-C13-C14-N15 -59°; C13-C14-N15-H36 59°; C13-C14-C16-N17 165°; C3 on C4 equatorial,0.000
2,C2-C3-C4-C5 91°; C1-C2-C10-C11 -17°; N12-C13-C14-N15 33°; C13-C14-N15-H36 -158°; C13-C14-C16-N17 89°; C3 on C4 equatorial,0.079
3,C2-C3-C4-C5 -49°; C1-C2-C10-C11 -57°; N12-C13-C14-N15 39°; C13-C14-N15-H36 -161°; C13-C14-C16-N17 86°; C3 on C4 equatorial; hydrogen bond N9-H···N20 2.23 Å,0.148
4,C2-C3-C4-C5 -166°; C1-C2-C10-C11 128°; N12-C13-C14-N15 51°; C13-C14-N15-H36 -52°; C13-C14-C16-N17 -69°; C3 on C4 equatorial; hydrogen bond N15-H···O18 2.23 Å,0.197
5,C2-C3-C4-C5 -160°; C1-C2-C10-C11 129°; N12-C13-C14-N15 12°; C13-C14-N15-H36 51°; C13-C14-C16-N17 92°; C3 on C4 axial,0.220

## C/C(=C/C[C@H](Oc1cc[nH]c1)OC(F)(F)F)c1nnns1

conformer,shape,energy above the lowest (eV)
1,C2-C3-C4-C5 120°; C3-C4-C5-O6 -51°; C4-C5-O6-C7 -51°; C5-O6-C7-C8 -31°; C4-C5-O12-C13 -151°,0.000
2,C2-C3-C4-C5 -90°; C3-C4-C5-O6 -60°; C4-C5-O6-C7 164°; C5-O6-C7-C8 -174°; C4-C5-O12-C13 -91°,0.011
3,C2-C3-C4-C5 -89°; C3-C4-C5-O6 -174°; C4-C5-O6-C7 -50°; C5-O6-C7-C8 133°; C4-C5-O12-C13 -143°,0.033
4,C2-C3-C4-C5 178°; C3-C4-C5-O6 58°; C4-C5-O6-C7 169°; C5-O6-C7-C8 -85°; C4-C5-O12-C13 -110°,0.041
5,C2-C3-C4-C5 156°; C3-C4-C5-O6 62°; C4-C5-O6-C7 166°; C5-O6-C7-C8 -169°; C4-C5-O12-C13 -87°,0.052

## C/C(=C\C[C@H](Oc1cc[nH]c1)OC(F)(F)F)c1nnns1

conformer,shape,energy above the lowest (eV)
1,C2-C3-C4-C5 -113°; C3-C4-C5-O6 -66°; C4-C5-O6-C7 162°; C5-O6-C7-C8 78°; C4-C5-O12-C13 -104°,0.000
2,C2-C3-C4-C5 94°; C3-C4-C5-O6 -71°; C4-C5-O6-C7 161°; C5-O6-C7-C8 -160°; C4-C5-O12-C13 -93°,0.002
3,C2-C3-C4-C5 -95°; C3-C4-C5-O6 -173°; C4-C5-O6-C7 87°; C5-O6-C7-C8 175°; C4-C5-O12-C13 -148°,0.049
4,C2-C3-C4-C5 -128°; C3-C4-C5-O6 -65°; C4-C5-O6-C7 164°; C5-O6-C7-C8 -156°; C4-C5-O12-C13 48°,0.066

## C/C(=C/C[C@H]1[C@H](C#N)[C@@H]1C(N)=O)c1cccc(S)c1

conformer,shape,energy above the lowest (eV)
1,C2-C3-C4-C5 -78°; C3-C4-C5-C6 95°; C6-C9-C10-N11 131°; C9-C10-N11-H29 -172°; C1-C2-C13-C14 112°,0.000
2,C2-C3-C4-C5 47°; C3-C4-C5-C6 69°; C6-C9-C10-N11 -42°; C9-C10-N11-H29 173°; C1-C2-C13-C14 -111°,0.049
3,C2-C3-C4-C5 -96°; C3-C4-C5-C6 86°; C6-C9-C10-N11 125°; C9-C10-N11-H29 -171°; C1-C2-C13-C14 -66°,0.069
4,C2-C3-C4-C5 -108°; C3-C4-C5-C6 80°; C6-C9-C10-N11 125°; C9-C10-N11-H29 -16°; C1-C2-C13-C14 107°,0.084
5,C2-C3-C4-C5 -126°; C3-C4-C5-C6 -154°; C6-C9-C10-N11 128°; C9-C10-N11-H29 -15°; C1-C2-C13-C14 -59°,0.122

## C/C(=C/C[C@H]1[C@@H](C#N)[C@@H]1C(N)=O)c1cccc(S)c1

conformer,shape,energy above the lowest (eV)
1,C2-C3-C4-C5 91°; C3-C4-C5-C6 -161°; C6-C9-C10-N11 149°; C9-C10-N11-H29 -179°; C1-C2-C13-C14 -115°,0.000
2,C2-C3-C4-C5 85°; C3-C4-C5-C6 -163°; C6-C9-C10-N11 150°; C9-C10-N11-H29 175°; C1-C2-C13-C14 58°,0.087
3,C2-C3-C4-C5 -88°; C3-C4-C5-C6 -40°; C6-C9-C10-N11 157°; C9-C10-N11-H29 173°; C1-C2-C13-C14 117°,0.098
4,C2-C3-C4-C5 -133°; C3-C4-C5-C6 79°; C6-C9-C10-N11 148°; C9-C10-N11-H29 -179°; C1-C2-C13-C14 -60°,0.136